# Bond lengths and angles (calculated, gas phase, atoms numbered as in the SMILES, hydrogens last)

## CN(c1ccccn1)[C@@]1(C(F)(F)F)CC[C@]2(O)CCC[C@H]2S1

{"bond": "C1-N2", "length_angstrom": 1.470}
{"bond": "N2-C3", "length_angstrom": 1.404}
{"bond": "C3:C4", "length_angstrom": 1.408}
{"bond": "C4:C5", "length_angstrom": 1.379}
{"bond": "C5:C6", "length_angstrom": 1.394}
{"bond": "C6:C7", "length_angstrom": 1.380}
{"bond": "C7:N8", "length_angstrom": 1.341}
{"bond": "N2-C9", "length_angstrom": 1.459}
{"bond": "C9-C10", "length_angstrom": 1.550}
{"bond": "C10-F11", "length_angstrom": 1.340}
{"bond": "C10-F12", "length_angstrom": 1.338}
{"bond": "C10-F13", "length_angstrom": 1.332}
{"bond": "C9-C14", "length_angstrom": 1.554}
{"bond": "C14-C15", "length_angstrom": 1.531}
{"bond": "C15-C16", "length_angstrom": 1.516}
{"bond": "C16-O17", "length_angstrom": 1.416}
{"bond": "C16-C18", "length_angstrom": 1.523}
{"bond": "C18-C19", "length_angstrom": 1.544}
{"bond": "C19-C20", "length_angstrom": 1.550}
{"bond": "C20-C21", "length_angstrom": 1.528}
{"bond": "C21-S22", "length_angstrom": 1.799}
{"bond": "N8:C3", "length_angstrom": 1.333}
{"bond": "S22-C9", "length_angstrom": 1.857}
{"bond": "C21-C16", "length_angstrom": 1.530}
{"bond": "C1-H23", "length_angstrom": 1.083}
{"bond": "C1-H24", "length_angstrom": 1.087}
{"bond": "C1-H25", "length_angstrom": 1.090}
{"bond": "C4-H26", "length_angstrom": 1.079}
{"bond": "C5-H27", "length_angstrom": 1.081}
{"bond": "C6-H28", "length_angstrom": 1.079}
{"bond": "C7-H29", "length_angstrom": 1.083}
{"bond": "C14-H30", "length_angstrom": 1.082}
{"bond": "C14-H31", "length_angstrom": 1.090}
{"bond": "C15-H32", "length_angstrom": 1.090}
{"bond": "C15-H33", "length_angstrom": 1.092}
{"bond": "O17-H34", "length_angstrom": 0.975}
{"bond": "C18-H35", "length_angstrom": 1.088}
{"bond": "C18-H36", "length_angstrom": 1.091}
{"bond": "C19-H37", "length_angstrom": 1.089}
{"bond": "C19-H38", "length_angstrom": 1.087}
{"bond": "C20-H39", "length_angstrom": 1.088}
{"bond": "C20-H40", "length_angstrom": 1.089}
{"bond": "C21-H41", "length_angstrom": 1.092}

{"angle": "C1-N2-C3", "value_degrees": 114.7}
{"angle": "C1-N2-C9", "value_degrees": 116.8}
{"angle": "C3-N2-C9", "value_degrees": 119.9}
{"angle": "N2-C3-C4", "value_degrees": 118.6}
{"angle": "N2-C3-N8", "value_degrees": 120.1}
{"angle": "C4-C3-N8", "value_degrees": 121.3}
{"angle": "C3-C4-C5", "value_degrees": 119.1}
{"angle": "C4-C5-C6", "value_degrees": 119.5}
{"angle": "C5-C6-C7", "value_degrees": 117.5}
{"angle": "C6-C7-N8", "value_degrees": 123.8}
{"angle": "C7-N8-C3", "value_degrees": 118.8}
{"angle": "N2-C9-C10", "value_degrees": 108.7}
{"angle": "N2-C9-C14", "value_degrees": 109.5}
{"angle": "N2-C9-S22", "value_degrees": 108.3}

## C=CCc1ccc(Cc2ccccc2)o1

{"bond": "C1=C2", "length_angstrom": 1.331}
{"bond": "C2-C3", "length_angstrom": 1.497}
{"bond": "C3-C4", "length_angstrom": 1.489}
{"bond": "C4:C5", "length_angstrom": 1.355}
{"bond": "C5:C6", "length_angstrom": 1.436}
{"bond": "C6:C7", "length_angstrom": 1.355}
{"bond": "C7-C8", "length_angstrom": 1.490}
{"bond": "C8-C9", "length_angstrom": 1.504}
{"bond": "C9:C10", "length_angstrom": 1.394}
{"bond": "C10:C11", "length_angstrom": 1.390}
{"bond": "C11:C12", "length_angstrom": 1.391}
{"bond": "C12:C13", "length_angstrom": 1.390}
{"bond": "C13:C14", "length_angstrom": 1.391}
{"bond": "C7:O15", "length_angstrom": 1.366}
{"bond": "O15:C4", "length_angstrom": 1.367}
{"bond": "C14:C9", "length_angstrom": 1.393}
{"bond": "C1-H16", "length_angstrom": 1.082}
{"bond": "C1-H17", "length_angstrom": 1.080}
{"bond": "C2-H18", "length_angstrom": 1.084}
{"bond": "C3-H19", "length_angstrom": 1.093}
{"bond": "C3-H20", "length_angstrom": 1.092}
{"bond": "C5-H21", "length_angstrom": 1.076}
{"bond": "C6-H22", "length_angstrom": 1.076}
{"bond": "C8-H23", "length_angstrom": 1.092}
{"bond": "C8-H24", "length_angstrom": 1.092}
{"bond": "C10-H25", "length_angstrom": 1.082}
{"bond": "C11-H26", "length_angstrom": 1.081}
{"bond": "C12-H27", "length_angstrom": 1.081}
{"bond": "C13-H28", "length_angstrom": 1.081}
{"bond": "C14-H29", "length_angstrom": 1.082}

{"angle": "C1-C2-C3", "value_degrees": 124.0}
{"angle": "C2-C3-C4", "value_degrees": 111.8}
{"angle": "C3-C4-C5", "value_degrees": 133.7}
{"angle": "C3-C4-O15", "value_degrees": 116.3}
{"angle": "C5-C4-O15", "value_degrees": 110.0}
{"angle": "C4-C5-C6", "value_degrees": 106.4}
{"angle": "C5-C6-C7", "value_degrees": 106.3}
{"angle": "C6-C7-C8", "value_degrees": 133.8}
{"angle": "C6-C7-O15", "value_degrees": 110.1}
{"angle": "C8-C7-O15", "value_degrees": 116.1}
{"angle": "C7-C8-C9", "value_degrees": 111.6}
{"angle": "C8-C9-C10", "value_degrees": 120.5}
{"angle": "C8-C9-C14", "value_degrees": 120.6}
{"angle": "C10-C9-C14", "value_degrees": 118.9}

## C1Oc2snnc2CS1

{"bond": "C1-O2", "length_angstrom": 1.432}
{"bond": "O2-C3", "length_angstrom": 1.341}
{"bond": "C3:S4", "length_angstrom": 1.700}
{"bond": "S4:N5", "length_angstrom": 1.698}
{"bond": "N5:N6", "length_angstrom": 1.284}
{"bond": "N6:C7", "length_angstrom": 1.364}
{"bond": "C7-C8", "length_angstrom": 1.492}
{"bond": "C8-S9", "length_angstrom": 1.812}
{"bond": "S9-C1", "length_angstrom": 1.792}
{"bond": "C7:C3", "length_angstrom": 1.374}
{"bond": "C1-H10", "length_angstrom": 1.091}
{"bond": "C1-H11", "length_angstrom": 1.084}
{"bond": "C8-H12", "length_angstrom": 1.090}
{"bond": "C8-H13", "length_angstrom": 1.088}

{"angle": "O2-C1-S9", "value_degrees": 113.6}
{"angle": "C1-O2-C3", "value_degrees": 112.7}
{"angle": "O2-C3-S4", "value_degrees": 122.7}
{"angle": "O2-C3-C7", "value_degrees": 128.7}
{"angle": "S4-C3-C7", "value_degrees": 108.6}
{"angle": "C3-S4-N5", "value_degrees": 91.9}
{"angle": "S4-N5-N6", "value_degrees": 111.6}
{"angle": "N5-N6-C7", "value_degrees": 114.8}
{"angle": "N6-C7-C8", "value_degrees": 121.6}
{"angle": "N6-C7-C3", "value_degrees": 113.1}
{"angle": "C8-C7-C3", "value_degrees": 125.3}
{"angle": "C7-C8-S9", "value_degrees": 108.9}
{"angle": "C8-S9-C1", "value_degrees": 95.5}

## O=C1OC[C@@H]1C1CC1

{"bond": "O1=C2", "length_angstrom": 1.188}
{"bond": "C2-O3", "length_angstrom": 1.367}
{"bond": "O3-C4", "length_angstrom": 1.465}
{"bond": "C4-C5", "length_angstrom": 1.534}
{"bond": "C5-C6", "length_angstrom": 1.501}
{"bond": "C6-C7", "length_angstrom": 1.503}
{"bond": "C7-C8", "length_angstrom": 1.504}
{"bond": "C5-C2", "length_angstrom": 1.526}
{"bond": "C8-C6", "length_angstrom": 1.501}
{"bond": "C4-H9", "length_angstrom": 1.086}
{"bond": "C4-H10", "length_angstrom": 1.086}
{"bond": "C5-H11", "length_angstrom": 1.089}
{"bond": "C6-H12", "length_angstrom": 1.082}
{"bond": "C7-H13", "length_angstrom": 1.081}
{"bond": "C7-H14", "length_angstrom": 1.079}
{"bond": "C8-H15", "length_angstrom": 1.079}
{"bond": "C8-H16", "length_angstrom": 1.080}

{"angle": "O1-C2-O3", "value_degrees": 127.6}
{"angle": "O1-C2-C5", "value_degrees": 137.7}
{"angle": "O3-C2-C5", "value_degrees": 94.7}
{"angle": "C2-O3-C4", "value_degrees": 91.6}
{"angle": "O3-C4-C5", "value_degrees": 90.5}
{"angle": "C4-C5-C6", "value_degrees": 117.7}
{"angle": "C4-C5-C2", "value_degrees": 83.2}
{"angle": "C6-C5-C2", "value_degrees": 116.3}
{"angle": "C5-C6-C7", "value_degrees": 120.1}
{"angle": "C5-C6-C8", "value_degrees": 120.3}
{"angle": "C7-C6-C8", "value_degrees": 60.1}
{"angle": "C6-C7-C8", "value_degrees": 59.9}
{"angle": "C7-C8-C6", "value_degrees": 60.0}

## O=C(C[SiH3])/N=C\c1ccc(C(F)(F)F)cc1

{"bond": "O1=C2", "length_angstrom": 1.210}
{"bond": "C2-C3", "length_angstrom": 1.500}
{"bond": "C3-Si4", "length_angstrom": 1.887}
{"bond": "C2-N5", "length_angstrom": 1.401}
{"bond": "N5=C6", "length_angstrom": 1.270}
{"bond": "C6-C7", "length_angstrom": 1.477}
{"bond": "C7:C8", "length_angstrom": 1.397}
{"bond": "C8:C9", "length_angstrom": 1.387}
{"bond": "C9:C10", "length_angstrom": 1.390}
{"bond": "C10-C11", "length_angstrom": 1.502}
{"bond": "C11-F12", "length_angstrom": 1.336}
{"bond": "C11-F13", "length_angstrom": 1.340}
{"bond": "C11-F14", "length_angstrom": 1.336}
{"bond": "C10:C15", "length_angstrom": 1.391}
{"bond": "C15:C16", "length_angstrom": 1.388}
{"bond": "C16:C7", "length_angstrom": 1.399}
{"bond": "C3-H17", "length_angstrom": 1.089}
{"bond": "C3-H18", "length_angstrom": 1.092}
{"bond": "Si4-H19", "length_angstrom": 1.475}
{"bond": "Si4-H20", "length_angstrom": 1.473}
{"bond": "Si4-H21", "length_angstrom": 1.473}
{"bond": "C6-H22", "length_angstrom": 1.089}
{"bond": "C8-H23", "length_angstrom": 1.082}
{"bond": "C9-H24", "length_angstrom": 1.080}
{"bond": "C15-H25", "length_angstrom": 1.080}
{"bond": "C16-H26", "length_angstrom": 1.079}

{"angle": "O1-C2-C3", "value_degrees": 124.0}
{"angle": "O1-C2-N5", "value_degrees": 121.9}
{"angle": "C3-C2-N5", "value_degrees": 113.6}
{"angle": "C2-C3-Si4", "value_degrees": 112.5}
{"angle": "C2-N5-C6", "value_degrees": 125.8}
{"angle": "N5-C6-C7", "value_degrees": 129.2}
{"angle": "C6-C7-C8", "value_degrees": 116.9}
{"angle": "C6-C7-C16", "value_degrees": 123.8}
{"angle": "C8-C7-C16", "value_degrees": 119.3}
{"angle": "C7-C8-C9", "value_degrees": 120.8}
{"angle": "C8-C9-C10", "value_degrees": 119.3}
{"angle": "C9-C10-C11", "value_degrees": 119.8}
{"angle": "C9-C10-C15", "value_degrees": 120.6}
{"angle": "C11-C10-C15", "value_degrees": 119.6}

## O/N=C\[C@@H]1CCC[C@@H](/C=N/O)CC1

{"bond": "O1-N2", "length_angstrom": 1.408}
{"bond": "N2=C3", "length_angstrom": 1.276}
{"bond": "C3-C4", "length_angstrom": 1.500}
{"bond": "C4-C5", "length_angstrom": 1.534}
{"bond": "C5-C6", "length_angstrom": 1.530}
{"bond": "C6-C7", "length_angstrom": 1.528}
{"bond": "C7-C8", "length_angstrom": 1.531}
{"bond": "C8-C9", "length_angstrom": 1.495}
{"bond": "C9=N10", "length_angstrom": 1.272}
{"bond": "N10-O11", "length_angstrom": 1.406}
{"bond": "C8-C12", "length_angstrom": 1.535}
{"bond": "C12-C13", "length_angstrom": 1.529}
{"bond": "C13-C4", "length_angstrom": 1.538}
{"bond": "O1-H14", "length_angstrom": 0.959}
{"bond": "C3-H15", "length_angstrom": 1.085}
{"bond": "C4-H16", "length_angstrom": 1.091}
{"bond": "C5-H17", "length_angstrom": 1.092}
{"bond": "C5-H18", "length_angstrom": 1.092}
{"bond": "C6-H19", "length_angstrom": 1.094}
{"bond": "C6-H20", "length_angstrom": 1.091}
{"bond": "C7-H21", "length_angstrom": 1.092}
{"bond": "C7-H22", "length_angstrom": 1.096}
{"bond": "C8-H23", "length_angstrom": 1.093}
{"bond": "C9-H24", "length_angstrom": 1.090}
{"bond": "O11-H25", "length_angstrom": 0.959}
{"bond": "C12-H26", "length_angstrom": 1.095}
{"bond": "C12-H27", "length_angstrom": 1.091}
{"bond": "C13-H28", "length_angstrom": 1.093}
{"bond": "C13-H29", "length_angstrom": 1.089}

{"angle": "O1-N2-C3", "value_degrees": 111.2}
{"angle": "N2-C3-C4", "value_degrees": 127.4}
{"angle": "C3-C4-C5", "value_degrees": 110.1}
{"angle": "C3-C4-C13", "value_degrees": 108.5}
{"angle": "C5-C4-C13", "value_degrees": 114.5}
{"angle": "C4-C5-C6", "value_degrees": 115.6}
{"angle": "C5-C6-C7", "value_degrees": 113.3}
{"angle": "C6-C7-C8", "value_degrees": 116.2}
{"angle": "C7-C8-C9", "value_degrees": 108.8}
{"angle": "C7-C8-C12", "value_degrees": 114.7}
{"angle": "C9-C8-C12", "value_degrees": 109.7}
{"angle": "C8-C9-N10", "value_degrees": 120.0}
{"angle": "C9-N10-O11", "value_degrees": 110.6}
{"angle": "C8-C12-C13", "value_degrees": 113.0}